## Electron affinities of radicals (computed, gas phase, 298.15 K, from a machine-learned potential, ±0.6 kcal/mol)

| radical | anion | electron affinity (kcal/mol) |
| --- | --- | --- |
| C=CCC=Cc1cccc(C[NH])c1 | C=CCC=Cc1cccc(C[NH-])c1 | 24.8 |
| [CH2]S(=O)c1cccc(C=CC(=C)C)c1 | C=C(C)C=Cc1cccc(S([CH2-])=O)c1 | 47.6 |
| C=C(C)c1cccc(C=CB([O])O)c1 | C=C(C)c1cccc(C=CB([O-])O)c1 | 76.1 |